Electron affinities of radicals, calculated (gas phase, 298.15 K, machine-learned potential, ±0.02 eV):

radical: anion | electron affinity (eV)
CC(C)(C)c1cnc([NH])cn1: CC(C)(C)c1cnc([NH-])cn1 | 2.247
CC(C)(C)c1cnc([O])cn1: CC(C)(C)c1cnc([O-])cn1 | 2.921